## Effects of one substituent, computed (isolated molecules, 298.15 K, ±0.02 eV)

### Bond dissociation enthalpy

substituent,molecule,product,bond dissociation enthalpy (eV)
methylsulfonyl,CS(=O)(=O)CC(N)CO,CS(=O)(=O)C[CH]CO + [NH2],3.667
bromo,NC(CO)CBr,[NH2] + OC[CH]CBr,3.701
tert-butyl,CC(C)(C)CC(N)CO,CC(C)(C)C[CH]CO + [NH2],3.748
methylthio,CSCC(N)CO,CSC[CH]CO + [NH2],3.755
aminomethyl,NCCC(N)CO,NCC[CH]CO + [NH2],3.760
mercapto,NC(CO)CS,[NH2] + OC[CH]CS,3.778
acetoxy,CC(=O)OCC(N)CO,CC(=O)OC[CH]CO + [NH2],3.785
carbamoyl,NC(=O)CC(N)CO,NC(=O)C[CH]CO + [NH2],3.786
dimethylamino,CN(C)CC(N)CO,CN(C)C[CH]CO + [NH2],3.790
formyl,NC(CO)CC=O,[NH2] + O=CC[CH]CO,3.795
acetamido,CC(=O)NCC(N)CO,CC(=O)NC[CH]CO + [NH2],3.797
nitro,NC(CO)C[N+](=O)[O-],[NH2] + O=[N+]([O-])C[CH]CO,3.801
hydroxymethyl,NC(CO)CCO,[NH2] + OC[CH]CCO,3.807
acetyl,CC(=O)CC(N)CO,CC(=O)C[CH]CO + [NH2],3.817
methoxycarbonyl,COC(=O)CC(N)CO,COC(=O)C[CH]CO + [NH2],3.824
carboxy,NC(CO)CC(=O)O,[NH2] + O=C(O)C[CH]CO,3.828
isopropyl,CC(C)CC(N)CO,CC(C)C[CH]CO + [NH2],3.836
chloro,NC(CO)CCl,[NH2] + OC[CH]CCl,3.837
vinyl,C=CCC(N)CO,C=CC[CH]CO + [NH2],3.842
trifluoromethyl,NC(CO)CC(F)(F)F,[NH2] + OC[CH]CC(F)(F)F,3.842
H,CC(N)CO,C[CH]CO + [NH2],3.844
cyclopropyl,NC(CO)CC1CC1,[NH2] + OC[CH]CC1CC1,3.848
benzyl,NC(CO)CCc1ccccc1,[NH2] + OC[CH]CCc1ccccc1,3.850
amino,NCC(N)CO,NC[CH]CO + [NH2],3.851
ethyl,CCCC(N)CO,CCC[CH]CO + [NH2],3.856
methyl,CCC(N)CO,CC[CH]CO + [NH2],3.857
methoxy,COCC(N)CO,COC[CH]CO + [NH2],3.871
hydroxy,NC(CO)CO,[NH2] + OC[CH]CO,3.872
phenyl,NC(CO)Cc1ccccc1,[NH2] + OC[CH]Cc1ccccc1,3.874
fluoro,NC(CO)CF,[NH2] + OC[CH]CF,3.884
ethynyl,C#CCC(N)CO,C#CC[CH]CO + [NH2],3.914
cyano,N#CCC(N)CO,N#CC[CH]CO + [NH2],3.914

### Deprotonation enthalpy

substituent,molecule,product,deprotonation enthalpy (eV)
methylsulfonyl,CS(=O)(=O)COC(=O)CS,CS(=O)(=O)COC(=O)[CH-]S,14.847
nitro,O=C(CS)OC[N+](=O)[O-],O=C([CH-]S)OC[N+](=O)[O-],14.914
carboxy,O=C(O)COC(=O)CS,O=C(O)COC(=O)[CH-]S,14.957
bromo,O=C(CS)OCBr,O=C([CH-]S)OCBr,15.021
cyano,N#CCOC(=O)CS,N#CCOC(=O)[CH-]S,15.025
carbamoyl,NC(=O)COC(=O)CS,NC(=O)COC(=O)[CH-]S,15.081
chloro,O=C(CS)OCCl,O=C([CH-]S)OCCl,15.103
trifluoromethyl,O=C(CS)OCC(F)(F)F,O=C([CH-]S)OCC(F)(F)F,15.152
formyl,O=CCOC(=O)CS,O=CCOC(=O)[CH-]S,15.169
acetyl,CC(=O)COC(=O)CS,CC(=O)COC(=O)[CH-]S,15.183
fluoro,O=C(CS)OCF,O=C([CH-]S)OCF,15.187
acetamido,CC(=O)NCOC(=O)CS,CC(=O)NCOC(=O)[CH-]S,15.187
hydroxy,O=C(CS)OCO,O=C([CH-]S)OCO,15.222
acetoxy,CC(=O)OCOC(=O)CS,CC(=O)OCOC(=O)[CH-]S,15.223
phenoxy,O=C(CS)OCOc1ccccc1,O=C([CH-]S)OCOc1ccccc1,15.228
methylthio,CSCOC(=O)CS,CSCOC(=O)[CH-]S,15.255
mercapto,O=C(CS)OCS,O=C([CH-]S)OCS,15.268
4-chlorophenyl,O=C(CS)OCc1ccc(Cl)cc1,O=C([CH-]S)OCc1ccc(Cl)cc1,15.298
methoxy,COCOC(=O)CS,COCOC(=O)[CH-]S,15.311
hydroxymethyl,O=C(CS)OCCO,O=C([CH-]S)OCCO,15.346
methoxycarbonyl,COC(=O)COC(=O)CS,COC(=O)COC(=O)[CH-]S,15.360
ethynyl,C#CCOC(=O)CS,C#CCOC(=O)[CH-]S,15.385
benzyl,O=C(CS)OCCc1ccccc1,O=C([CH-]S)OCCc1ccccc1,15.427
phenyl,O=C(CS)OCc1ccccc1,O=C([CH-]S)OCc1ccccc1,15.431
aminomethyl,NCCOC(=O)CS,NCCOC(=O)[CH-]S,15.465
vinyl,C=CCOC(=O)CS,C=CCOC(=O)[CH-]S,15.493
tert-butyl,CC(C)(C)COC(=O)CS,CC(C)(C)COC(=O)[CH-]S,15.511
cyclopropyl,O=C(CS)OCC1CC1,O=C([CH-]S)OCC1CC1,15.539
dimethylamino,CN(C)COC(=O)CS,CN(C)COC(=O)[CH-]S,15.545
amino,NCOC(=O)CS,NCOC(=O)[CH-]S,15.546
ethyl,CCCOC(=O)CS,CCCOC(=O)[CH-]S,15.573
isopropyl,CC(C)COC(=O)CS,CC(C)COC(=O)[CH-]S,15.574
methyl,CCOC(=O)CS,CCOC(=O)[CH-]S,15.589
H,COC(=O)CS,COC(=O)[CH-]S,15.598

### Imine formation with methylamine with CN

substituent,molecule,product,reaction enthalpy (eV)
nitro,O=C(CCl)c1cccc([N+](=O)[O-])c1,CN=C(CCl)c1cccc([N+](=O)[O-])c1 + O,-0.097
cyano,N#Cc1cccc(C(=O)CCl)c1,CN=C(CCl)c1cccc(C#N)c1 + O,-0.094
methylsulfonyl,CS(=O)(=O)c1cccc(C(=O)CCl)c1,CN=C(CCl)c1cccc(S(C)(=O)=O)c1 + O,-0.089
trifluoromethyl,O=C(CCl)c1cccc(C(F)(F)F)c1,CN=C(CCl)c1cccc(C(F)(F)F)c1 + O,-0.082
bromo,O=C(CCl)c1cccc(Br)c1,CN=C(CCl)c1cccc(Br)c1 + O,-0.076
carbamoyl,NC(=O)c1cccc(C(=O)CCl)c1,CN=C(CCl)c1cccc(C(N)=O)c1 + O,-0.071
carboxy,O=C(O)c1cccc(C(=O)CCl)c1,CN=C(CCl)c1cccc(C(=O)O)c1 + O,-0.071
chloro,O=C(CCl)c1cccc(Cl)c1,CN=C(CCl)c1cccc(Cl)c1 + O,-0.066
acetoxy,CC(=O)Oc1cccc(C(=O)CCl)c1,CN=C(CCl)c1cccc(OC(C)=O)c1 + O,-0.065
ethynyl,C#Cc1cccc(C(=O)CCl)c1,C#Cc1cccc(C(CCl)=NC)c1 + O,-0.065
methoxycarbonyl,COC(=O)c1cccc(C(=O)CCl)c1,CN=C(CCl)c1cccc(C(=O)OC)c1 + O,-0.065
mercapto,O=C(CCl)c1cccc(S)c1,CN=C(CCl)c1cccc(S)c1 + O,-0.063
fluoro,O=C(CCl)c1cccc(F)c1,CN=C(CCl)c1cccc(F)c1 + O,-0.063
hydroxy,O=C(CCl)c1cccc(O)c1,CN=C(CCl)c1cccc(O)c1 + O,-0.056
methylthio,CSc1cccc(C(=O)CCl)c1,CN=C(CCl)c1cccc(SC)c1 + O,-0.054
hydroxymethyl,O=C(CCl)c1cccc(CO)c1,CN=C(CCl)c1cccc(CO)c1 + O,-0.054
acetamido,CC(=O)Nc1cccc(C(=O)CCl)c1,CN=C(CCl)c1cccc(NC(C)=O)c1 + O,-0.052
amino,Nc1cccc(C(=O)CCl)c1,CN=C(CCl)c1cccc(N)c1 + O,-0.051
vinyl,C=Cc1cccc(C(=O)CCl)c1,C=Cc1cccc(C(CCl)=NC)c1 + O,-0.050
H,O=C(CCl)c1ccccc1,CN=C(CCl)c1ccccc1 + O,-0.049
phenyl,O=C(CCl)c1cccc(-c2ccccc2)c1,CN=C(CCl)c1cccc(-c2ccccc2)c1 + O,-0.048
methoxy,COc1cccc(C(=O)CCl)c1,CN=C(CCl)c1cccc(OC)c1 + O,-0.048
methyl,Cc1cccc(C(=O)CCl)c1,CN=C(CCl)c1cccc(C)c1 + O,-0.044
benzyl,O=C(CCl)c1cccc(Cc2ccccc2)c1,CN=C(CCl)c1cccc(Cc2ccccc2)c1 + O,-0.044
ethyl,CCc1cccc(C(=O)CCl)c1,CCc1cccc(C(CCl)=NC)c1 + O,-0.044
isopropyl,CC(C)c1cccc(C(=O)CCl)c1,CN=C(CCl)c1cccc(C(C)C)c1 + O,-0.043
tert-butyl,CC(C)(C)c1cccc(C(=O)CCl)c1,CN=C(CCl)c1cccc(C(C)(C)C)c1 + O,-0.042
aminomethyl,NCc1cccc(C(=O)CCl)c1,CN=C(CCl)c1cccc(CN)c1 + O,-0.038
dimethylamino,CN(C)c1cccc(C(=O)CCl)c1,CN=C(CCl)c1cccc(N(C)C)c1 + O,-0.034
cyclopropyl,O=C(CCl)c1cccc(C2CC2)c1,CN=C(CCl)c1cccc(C2CC2)c1 + O,-0.032